Computed effects of one substituent (isolated molecules, 298.15 K, ±0.5 kcal/mol)

**Bond dissociation enthalpy**

substituent,molecule,product,bond dissociation enthalpy (kcal/mol)
ethyl,CCc1cccc(C(=O)NCC(C)=O)c1,CCc1[c]ccc(C(=O)NCC(C)=O)c1 + [H],112.7
aminomethyl,CC(=O)CNC(=O)c1cccc(CN)c1,CC(=O)CNC(=O)c1cc[c]c(CN)c1 + [H],112.9
vinyl,C=Cc1cccc(C(=O)NCC(C)=O)c1,C=Cc1[c]ccc(C(=O)NCC(C)=O)c1 + [H],112.4
carboxy,CC(=O)CNC(=O)c1cccc(C(=O)O)c1,CC(=O)CNC(=O)c1cc[c]c(C(=O)O)c1 + [H],114.1
hydroxymethyl,CC(=O)CNC(=O)c1cccc(CO)c1,CC(=O)CNC(=O)c1cc[c]c(CO)c1 + [H],113.5
isopropyl,CC(=O)CNC(=O)c1cccc(C(C)C)c1,CC(=O)CNC(=O)c1cc[c]c(C(C)C)c1 + [H],112.2
chloro,CC(=O)CNC(=O)c1cccc(Cl)c1,CC(=O)CNC(=O)c1cc[c]c(Cl)c1 + [H],114.7
hydroxy,CC(=O)CNC(=O)c1cccc(O)c1,CC(=O)CNC(=O)c1cc[c]c(O)c1 + [H],114.2
amino,CC(=O)CNC(=O)c1cccc(N)c1,CC(=O)CNC(=O)c1cc[c]c(N)c1 + [H],113.4
mercapto,CC(=O)CNC(=O)c1cccc(S)c1,CC(=O)CNC(=O)c1cc[c]c(S)c1 + [H],113.3
methylsulfonyl,CC(=O)CNC(=O)c1cccc(S(C)(=O)=O)c1,CC(=O)CNC(=O)c1cc[c]c(S(C)(=O)=O)c1 + [H],114.6
acetoxy,CC(=O)CNC(=O)c1cccc(OC(C)=O)c1,CC(=O)CNC(=O)c1cc[c]c(OC(C)=O)c1 + [H],113.8

substituent,molecule,product,bond dissociation enthalpy (kcal/mol)
isopropyl,CC(=O)NCC(C)C,CC(=O)[N]CC(C)C + [H],107.0
bromo,CC(=O)NCBr,CC(=O)[N]CBr + [H],108.2
4-aminophenyl,CC(=O)NCc1ccc(N)cc1,CC(=O)[N]Cc1ccc(N)cc1 + [H],107.6
methoxycarbonyl,COC(=O)CNC(C)=O,COC(=O)C[N]C(C)=O + [H],108.8
4-methoxyphenyl,COc1ccc(CNC(C)=O)cc1,COc1ccc(C[N]C(C)=O)cc1 + [H],107.6
dihydroxyboryl,CC(=O)NCB(O)O,CC(=O)[N]CB(O)O + [H],104.6
trimethylsilyl,CC(=O)NC[Si](C)(C)C,CC(=O)[N]C[Si](C)(C)C + [H],100.6
aminomethyl,CC(=O)NCCN,CC(=O)[N]CCN + [H],107.6
oxiranyl,CC(=O)NCC1CO1,CC(=O)[N]CC1CO1 + [H],109.0
phenoxy,CC(=O)NCOc1ccccc1,CC(=O)[N]COc1ccccc1 + [H],109.1
H,CNC(C)=O (N-methylacetamide),C[N]C(C)=O + [H],106.9
vinyl,C=CCNC(C)=O,C=CC[N]C(C)=O + [H],107.6

**Hydrogenation of the C=C bond with [H][H]**

substituent,molecule,product,reaction enthalpy (kcal/mol)
H,C1=CNC=CC1,C1=CNCCC1,-23.2
carboxymethyl,O=C(O)CC1C=CNC=C1,O=C(O)CC1C=CNCC1,-22.6
methoxy,COC1C=CNC=C1,COC1C=CNCC1,-20.9
cyclobutyl,C1=CC(C2CCC2)C=CN1,C1=CC(C2CCC2)CCN1,-22.7
nitro,O=[N+]([O-])C1C=CNC=C1,O=[N+]([O-])C1C=CNCC1,-22.0
dimethylamino,CN(C)C1C=CNC=C1,CN(C)C1C=CNCC1,-20.4
4-(trifluoromethyl)phenyl,FC(F)(F)c1ccc(C2C=CNC=C2)cc1,FC(F)(F)c1ccc(C2C=CNCC2)cc1,-22.4
fluoromethyl,FCC1C=CNC=C1,FCC1C=CNCC1,-23.2
methoxycarbonyl,COC(=O)C1C=CNC=C1,COC(=O)C1C=CNCC1,-24.5
trimethylsilyl,C[Si](C)(C)C1C=CNC=C1,C[Si](C)(C)C1C=CNCC1,-22.0
4-pyridyl,C1=CC(c2ccncc2)C=CN1,C1=CC(c2ccncc2)CCN1,-22.7
2-hydroxyethyl,OCCC1C=CNC=C1,OCCC1C=CNCC1,-21.6